## Deprotonation enthalpies, computed (gas phase, 298.15 K, machine-learned potential, ±0.6 kcal/mol)

### NCC1CCCCC1[N+](=O)[O-]

| ion formed | atom | deprotonation enthalpy (kcal/mol) |
| --- | --- | --- |
| NCC1CCCC[C-]1[N+](=O)[O-] | C | 354.2 |
| [NH-]CC1CCCCC1[N+](=O)[O-] | N | 386.8 |

### CC(=O)N1CCC(c2ccccc2)CC1

| ion formed | atom | deprotonation enthalpy (kcal/mol) |
| --- | --- | --- |
| [CH2-]C(=O)N1CCC(c2ccccc2)CC1 | C | 373.6 |

### NS(=O)(=O)c1nncc(Br)n1

| ion formed | atom | deprotonation enthalpy (kcal/mol) |
| --- | --- | --- |
| [NH-]S(=O)(=O)c1nncc(Br)n1 | N | 333.3 |

### CCNS(=O)(=O)c1cccc(C(=O)OC)c1

| ion formed | atom | deprotonation enthalpy (kcal/mol) |
| --- | --- | --- |
| CC[N-]S(=O)(=O)c1cccc(C(=O)OC)c1 | N | 340.2 |

### CC(=O)CNC(=O)C(N)[N+](=O)[O-]

| ion formed | atom | deprotonation enthalpy (kcal/mol) |
| --- | --- | --- |
| CC(=O)CNC(=O)[C-](N)[N+](=O)[O-] | C | 327.3 |
| CC(=O)C[N-]C(=O)C(N)[N+](=O)[O-] | N | 338.0 |
| CC(=O)[CH-]NC(=O)C(N)[N+](=O)[O-] | C | 345.7 |
| [CH2-]C(=O)CNC(=O)C(N)[N+](=O)[O-] | C | 347.9 |

### N#Cc1ccc(-c2cc[nH]n2)cc1

| ion formed | atom | deprotonation enthalpy (kcal/mol) |
| --- | --- | --- |
| N#Cc1ccc(-c2cc[n-]n2)cc1 | N | 337.5 |